## Electron affinities of radicals, computed (isolated molecules, 298.15 K, ±0.5 kcal/mol)

radical,anion,electron affinity (kcal/mol)
[S]C1CCC(c2ccccc2)C1,[S-]C1CCC(c2ccccc2)C1,53.1